## Bond dissociation enthalpies, computed (gas phase, 298.15 K, some bonds left out, machine-learned potential, ±2 kJ/mol)

### CCC(Br)NC(C)=O

bond: radicals formed | bond dissociation enthalpy (kJ/mol)
- N-H: CCC(Br)[N]C(C)=O + [H] (hydrogen atom) | 447
- C-H: [CH2]CC(Br)NC(C)=O + [H] (hydrogen atom) | 424
- C-H: [CH2]C(=O)NC(Br)CC + [H] (hydrogen atom) | 411
- C-H: CC[C](Br)NC(C)=O + [H] (hydrogen atom) | 404
- C-N: CC[CH]Br + CC([NH])=O | 402
- C-N: CCC([NH])Br + C[C]=O (acetyl radical) | 400
- C-C: CCC(Br)N[C]=O + [CH3] (methyl radical) | 375
- C-C: [CH2]C (ethyl radical) + CC(=O)N[CH]Br | 364
- C-Br: CC[CH]NC(C)=O + [Br] (bromine atom) | 277

### CC(C)N1C(=O)CC(=O)NC1=O

- N-H: CC(C)N1C(=O)CC(=O)[N]C1=O + [H] (hydrogen atom) | 498
- C-N: C[CH]C (isopropyl radical) + O=C1CC(=O)NC(=O)[N]1 | 436
- C-H: [CH2]C(C)N1C(=O)CC(=O)NC1=O + [H] (hydrogen atom) | 428
- C-H: C[C](C)N1C(=O)CC(=O)NC1=O + [H] (hydrogen atom) | 408
- C-H: CC(C)N1C(=O)[CH]C(=O)NC1=O + [H] (hydrogen atom) | 383
- C-C: [CH3] (methyl radical) + C[CH]N1C(=O)CC(=O)NC1=O | 369

### O=C(NC(F)F)c1cnc2c(n1)C(B(O)O)(S(=O)(=O)CCl)CCC2

- B-O: O=C(NC(F)F)c1cnc2c(n1)C([B]O)(S(=O)(=O)CCl)CCC2 + [OH] (hydroxyl radical) | 628
- C-F: O=C(N[CH]F)c1cnc2c(n1)C(B(O)O)(S(=O)(=O)CCl)CCC2 + [F] (fluorine atom) | 500
- N-H: O=C([N]C(F)F)c1cnc2c(n1)C(B(O)O)(S(=O)(=O)CCl)CCC2 + [H] (hydrogen atom) | 494
- O-H: [O]B(O)C1(S(=O)(=O)CCl)CCCc2ncc(C(=O)NC(F)F)nc21 + [H] (hydrogen atom) | 490
- C-H: O=C(NC(F)F)c1[c]nc2c(n1)C(B(O)O)(S(=O)(=O)CCl)CCC2 + [H] (hydrogen atom) | 459
- C-N: [NH]C(=O)c1cnc2c(n1)C(B(O)O)(S(=O)(=O)CCl)CCC2 + F[CH]F | 453
- C-N: O=[C]c1cnc2c(n1)C(B(O)O)(S(=O)(=O)CCl)CCC2 + [NH]C(F)F | 442
- C-H: O=C(N[C](F)F)c1cnc2c(n1)C(B(O)O)(S(=O)(=O)CCl)CCC2 + [H] (hydrogen atom) | 436
- C-C: O=[C]NC(F)F + O=S(=O)(CCl)C1(B(O)O)CCCc2nc[c]nc21 | 426
- C-H: O=C(NC(F)F)c1cnc2c(n1)C(B(O)O)(S(=O)(=O)[CH]Cl)CCC2 + [H] (hydrogen atom) | 410
- C-H: O=C(NC(F)F)c1cnc2c(n1)C(B(O)O)(S(=O)(=O)CCl)C[CH]C2 + [H] (hydrogen atom) | 409
- C-H: O=C(NC(F)F)c1cnc2c(n1)C(B(O)O)(S(=O)(=O)CCl)[CH]CC2 + [H] (hydrogen atom) | 402
- C-B: O=C(NC(F)F)c1cnc2c(n1)[C](S(=O)(=O)CCl)CCC2 + O[B]O | 387
- C-H: O=C(NC(F)F)c1cnc2c(n1)C(B(O)O)(S(=O)(=O)CCl)CC[CH]2 + [H] (hydrogen atom) | 358
- C-Cl: [CH2]S(=O)(=O)C1(B(O)O)CCCc2ncc(C(=O)NC(F)F)nc21 + [Cl] (chlorine atom) | 348
- C-S: O=C(NC(F)F)c1cnc2c(n1)C(B(O)O)([S](=O)=O)CCC2 + [CH2]Cl | 270
- C-S: O=C(NC(F)F)c1cnc2c(n1)[C](B(O)O)CCC2 + O=[S](=O)CCl | 229

### CC(=O)Nc1ccc2c(C(C)=O)c[nH]c2c1

- C-H: CC(=O)Nc1ccc2c(C(C)=O)[c][nH]c2c1 + [H] (hydrogen atom) | 497
- C-H: CC(=O)Nc1[c]c2[nH]cc(C(C)=O)c2cc1 + [H] (hydrogen atom) | 478
- C-H: CC(=O)Nc1c[c]c2c(C(C)=O)c[nH]c2c1 + [H] (hydrogen atom) | 476
- C-H: CC(=O)Nc1[c]cc2c(C(C)=O)c[nH]c2c1 + [H] (hydrogen atom) | 473
- C-N: CC([NH])=O + CC(=O)c1c[nH]c2c[c]ccc12 | 464
- C-C: CC(=O)Nc1ccc2[c]c[nH]c2c1 + C[C]=O (acetyl radical) | 453
- C-H: [CH2]C(=O)Nc1ccc2c(C(C)=O)c[nH]c2c1 + [H] (hydrogen atom) | 409
- C-H: [CH2]C(=O)c1c[nH]c2cc(NC(C)=O)ccc12 + [H] (hydrogen atom) | 404
- N-H: CC(=O)[N]c1ccc2c(C(C)=O)c[nH]c2c1 + [H] (hydrogen atom) | 397
- N-H: CC(=O)Nc1ccc2c(c1)[N]C=C2C(C)=O + [H] (hydrogen atom) | 388
- C-C: [CH3] (methyl radical) + CC(=O)c1c[nH]c2cc(N[C]=O)ccc12 | 368
- C-C: CC(=O)Nc1ccc2c([C]=O)c[nH]c2c1 + [CH3] (methyl radical) | 353
- C-N: C[C]=O (acetyl radical) + CC(=O)c1c[nH]c2cc([NH])ccc12 | 347